Bond dissociation enthalpies of FCC1C=C1, calculated (isolated molecules, 298.15 K, ±0.4 kcal/mol)

bond: radicals formed | bond dissociation enthalpy (kcal/mol)
- C-C: [CH2]F + [CH]1C=C1 | 92.7
- C-H: F[CH]C1C=C1 + [H] | 96.9
- C-H: FC[C]1C=C1 + [H] | 99.6
- C-F: [F] + [CH2]C1C=C1 | 108.7
- C-H: FCC1[C]=C1 + [H] | 109.1